**Bond strengths (computed, gas phase, 298.15 K, machine-learned potential, ±0.6 kcal/mol)**

N#Cc1cc2ccc([N+](=O)[O-])cc2o1:

bond  radicals formed                                        bond dissociation enthalpy (kcal/mol)
C-N   N#Cc1cc2cc[c]cc2o1 + O=[N+][O-]                        72.4
C-H   N#Cc1cc2[c]cc([N+](=O)[O-])cc2o1 + hydrogen atom, [H]  114.7
C-H   N#Cc1cc2c[c]c([N+](=O)[O-])cc2o1 + hydrogen atom, [H]  116.2
C-H   N#Cc1cc2ccc([N+](=O)[O-])[c]c2o1 + hydrogen atom, [H]  118.6
C-H   N#Cc1[c]c2ccc([N+](=O)[O-])cc2o1 + hydrogen atom, [H]  121.7
C-C   [C]#N + O=[N+]([O-])c1ccc2c[c]oc2c1                    136.1

CC(=O)Nc1ccc2ccc(O)cc2n1:

bond  radicals formed                                    bond dissociation enthalpy (kcal/mol)
C-N   acetyl radical, C[C]=O + [NH]c1ccc2ccc(O)cc2n1     87.3
O-H   CC(=O)Nc1ccc2ccc([O])cc2n1 + hydrogen atom, [H]    87.7
C-C   methyl radical, [CH3] + O=[C]Nc1ccc2ccc(O)cc2n1    88.4
C-H   [CH2]C(=O)Nc1ccc2ccc(O)cc2n1 + hydrogen atom, [H]  97.9
N-H   CC(=O)[N]c1ccc2ccc(O)cc2n1 + hydrogen atom, [H]    101.8
C-N   CC([NH])=O + Oc1ccc2cc[c]nc2c1                     110.1
C-O   CC(=O)Nc1ccc2cc[c]cc2n1 + hydroxyl radical, [OH]   112.3
C-H   CC(=O)Nc1c[c]c2ccc(O)cc2n1 + hydrogen atom, [H]    112.7
C-H   CC(=O)Nc1ccc2[c]cc(O)cc2n1 + hydrogen atom, [H]    113.2
C-H   CC(=O)Nc1[c]cc2ccc(O)cc2n1 + hydrogen atom, [H]    114.3
C-H   CC(=O)Nc1ccc2c[c]c(O)cc2n1 + hydrogen atom, [H]    114.3
C-H   CC(=O)Nc1ccc2ccc(O)[c]c2n1 + hydrogen atom, [H]    115.7

O=[N+]([O-])c1cnccc1F:

bond  radicals formed                               bond dissociation enthalpy (kcal/mol)
C-N   O=[N+][O-] + Fc1[c]cncc1                      67.3
C-H   O=[N+]([O-])c1cn[c]cc1F + hydrogen atom, [H]  108.8
C-H   O=[N+]([O-])c1[c]nccc1F + hydrogen atom, [H]  109.5
C-H   O=[N+]([O-])c1cnc[c]c1F + hydrogen atom, [H]  116.2
C-F   O=[N+]([O-])c1[c]ccnc1 + fluorine atom, [F]   122.4